Isomers (calculated, isolated molecules, 298.15 K)

C10H13NO2 (±0.2 kcal/mol)

| isomer | relative enthalpy (kcal/mol) |
| --- | --- |
| CC/C(COc1ccccc1)=N/O | 0.2 |
| CC/C(COc1ccccc1)=N\O | 0.0 |

C9H12O3 (±0.2 kcal/mol)

| isomer | relative enthalpy (kcal/mol) |
| --- | --- |
| CC(=O)[C@@H]1CC[C@H](C(C)=O)C1=O | 1.0 |
| CC(=O)[C@H]1CC[C@H](C(C)=O)C1=O | 0.0 |

C15H14O (±0.7 kcal/mol)

| isomer | relative enthalpy (kcal/mol) |
| --- | --- |
| C=CC/C=C/c1cccc(-c2ccco2)c1 | 31.4 |
| Oc1cccc(/C=C/Cc2ccccc2)c1 | 4.0 |
| Cc1ccc(-c2cccc(/C=C\O)c2)cc1 | 0.0 |

C13H14O4 (±0.3 kcal/mol)

| isomer | relative enthalpy (kcal/mol) |
| --- | --- |
| CC(=O)O[C@H]1CC[C@@H](Oc2ccccc2)C1=O | 1.9 |
| CC(=O)O[C@H]1CC[C@H](Oc2ccccc2)C1=O | 0.0 |

C7H8O (±0.4 kcal/mol)

| isomer | relative enthalpy (kcal/mol) |
| --- | --- |
| C#C[C@H]1C=C1CCO | 87.9 |
| CC#CCC#CCO | 73.6 |
| C#C[C@H]1O[C@H]1CC=C | 73.3 |
| C#CC/C=C/[C@H]1CO1 | 72.9 |
| C#C[C@H]1C=C(CO)C1 | 69.3 |
| C#CC/C=C/CC=O | 51.4 |
| CC#CCC(C)=C=O | 47.7 |
| C#CCC/C=C/C=O | 47.4 |
| C=C[C@H]1C=C(C=O)C1 | 43.9 |
| C=CCC(=C=O)C=C | 37.0 |
| C=C(C)c1ccco1 | 12.5 |
| COc1ccccc1 | 0.0 |

C17H22N2O4S (±0.3 kcal/mol)

| isomer | relative enthalpy (kcal/mol) |
| --- | --- |
| CC(=O)[C@H]1CCSC[C@@H]1C(=O)OC[C@](C)(CC=O)c1ccnnc1 | 3.3 |
| CC(=O)[C@H]1CCSC[C@H]1C(=O)OC[C@](C)(CC=O)c1ccnnc1 | 0.6 |
| CC(=O)[C@H]1CCSC[C@H]1C(=O)OC[C@@](C)(CC=O)c1ccnnc1 | 0.0 |

C6H8O4 (±0.2 kcal/mol)

| isomer | relative enthalpy (kcal/mol) |
| --- | --- |
| O=C(O)CC(=O)/C=C\CO | 2.2 |
| O=C(O)CC(=O)/C=C/CO | 0.0 |

C9H10F3N5O2 (±0.8 kcal/mol)

| isomer | relative enthalpy (kcal/mol) |
| --- | --- |
| COc1c(NN)c(OC(F)(F)F)c(C)c2n[nH]nc12 | 34.5 |
| CN(CF)[C@H](Nc1nc(C#N)c(C=O)o1)C(N)(F)F | 5.3 |
| O=C(Nc1nncc(OC(F)(F)F)n1)[C@H]1CCNC1 | 0.0 |